Calculated bond dissociation enthalpy by substituent (isolated molecules, 298.15 K, machine-learned potential, ±1.9 kJ/mol)

{"substituent": "cyclobutyl", "molecule": "ClCCCC1CCC1", "product": "[CH2]CCl + [CH2]C1CCC1", "bond_dissociation_enthalpy_kj_per_mol": 369.6}
{"substituent": "aminomethyl", "molecule": "NCCCCCl", "product": "[CH2]CN + [CH2]CCl", "bond_dissociation_enthalpy_kj_per_mol": 374.4}
{"substituent": "vinyl", "molecule": "C=CCCCCl", "product": "[CH2]C=C + [CH2]CCl", "bond_dissociation_enthalpy_kj_per_mol": 314.2}
{"substituent": "2-oxopropyl", "molecule": "CC(=O)CCCCCl", "product": "[CH2]CC(C)=O + [CH2]CCl", "bond_dissociation_enthalpy_kj_per_mol": 372.7}
{"substituent": "4-methoxyphenyl", "molecule": "COc1ccc(CCCCl)cc1", "product": "[CH2]c1ccc(OC)cc1 + [CH2]CCl", "bond_dissociation_enthalpy_kj_per_mol": 325.7}
{"substituent": "phenyl", "molecule": "ClCCCc1ccccc1", "product": "[CH2]CCl + [CH2]c1ccccc1", "bond_dissociation_enthalpy_kj_per_mol": 327.0}
{"substituent": "2-furyl", "molecule": "ClCCCc1ccco1", "product": "[CH2]CCl + [CH2]c1ccco1", "bond_dissociation_enthalpy_kj_per_mol": 314.9}
{"substituent": "dimethylamino", "molecule": "CN(C)CCCCl", "product": "[CH2]N(C)C + [CH2]CCl", "bond_dissociation_enthalpy_kj_per_mol": 340.8}
{"substituent": "silyl", "molecule": "[SiH3]CCCCl", "product": "[CH2][SiH3] + [CH2]CCl", "bond_dissociation_enthalpy_kj_per_mol": 361.2}
{"substituent": "4-pyridyl", "molecule": "ClCCCc1ccncc1", "product": "[CH2]CCl + [CH2]c1ccncc1", "bond_dissociation_enthalpy_kj_per_mol": 330.3}
{"substituent": "methylsulfinyl", "molecule": "CS(=O)CCCCl", "product": "[CH2]S(C)=O + [CH2]CCl", "bond_dissociation_enthalpy_kj_per_mol": 376.4}
{"substituent": "nitro", "molecule": "O=[N+]([O-])CCCCl", "product": "[CH2][N+](=O)[O-] + [CH2]CCl", "bond_dissociation_enthalpy_kj_per_mol": 377.6}
{"substituent": "4-methylphenyl", "molecule": "Cc1ccc(CCCCl)cc1", "product": "[CH2]c1ccc(C)cc1 + [CH2]CCl", "bond_dissociation_enthalpy_kj_per_mol": 326.2}
{"substituent": "2-hydroxyethyl", "molecule": "OCCCCCCl", "product": "[CH2]CCO + [CH2]CCl", "bond_dissociation_enthalpy_kj_per_mol": 373.2}
{"substituent": "4-nitrophenyl", "molecule": "O=[N+]([O-])c1ccc(CCCCl)cc1", "product": "[CH2]c1ccc([N+](=O)[O-])cc1 + [CH2]CCl", "bond_dissociation_enthalpy_kj_per_mol": 324.4}
{"substituent": "H", "molecule": "CCCCl", "product": "[CH3] + [CH2]CCl", "bond_dissociation_enthalpy_kj_per_mol": 374.9}
{"substituent": "4-(trifluoromethyl)phenyl", "molecule": "FC(F)(F)c1ccc(CCCCl)cc1", "product": "[CH2]c1ccc(C(F)(F)F)cc1 + [CH2]CCl", "bond_dissociation_enthalpy_kj_per_mol": 327.2}
{"substituent": "amino", "molecule": "NCCCCl", "product": "[CH2]N + [CH2]CCl", "bond_dissociation_enthalpy_kj_per_mol": 345.5}
{"substituent": "mercapto", "molecule": "SCCCCl", "product": "[CH2]S + [CH2]CCl", "bond_dissociation_enthalpy_kj_per_mol": 350.3}
{"substituent": "dimethylphosphino", "molecule": "CP(C)CCCCl", "product": "[CH2]P(C)C + [CH2]CCl", "bond_dissociation_enthalpy_kj_per_mol": 351.1}
{"substituent": "methoxymethyl", "molecule": "COCCCCCl", "product": "[CH2]COC + [CH2]CCl", "bond_dissociation_enthalpy_kj_per_mol": 378.1}
{"substituent": "propargyl", "molecule": "C#CCCCCCl", "product": "C#CC[CH2] + [CH2]CCl", "bond_dissociation_enthalpy_kj_per_mol": 378.5}
{"substituent": "methylsulfonyl", "molecule": "CS(=O)(=O)CCCCl", "product": "[CH2]S(C)(=O)=O + [CH2]CCl", "bond_dissociation_enthalpy_kj_per_mol": 387.3}
{"substituent": "hydroxymethyl", "molecule": "OCCCCCl", "product": "[CH2]CO + [CH2]CCl", "bond_dissociation_enthalpy_kj_per_mol": 375.1}
{"substituent": "ethynyl", "molecule": "C#CCCCCl", "product": "C#C[CH2] + [CH2]CCl", "bond_dissociation_enthalpy_kj_per_mol": 330.2}
{"substituent": "isopropenyl", "molecule": "C=C(C)CCCCl", "product": "[CH2]C(=C)C + [CH2]CCl", "bond_dissociation_enthalpy_kj_per_mol": 319.8}
{"substituent": "carboxy", "molecule": "O=C(O)CCCCl", "product": "[CH2]C(=O)O + [CH2]CCl", "bond_dissociation_enthalpy_kj_per_mol": 362.5}

{"substituent": "isopropenyl", "molecule": "C=C(C)COC(C)=S", "product": "C=C(C)[CH]OC(C)=S + [H]", "bond_dissociation_enthalpy_kj_per_mol": 358.8}
{"substituent": "4-nitrophenyl", "molecule": "CC(=S)OCc1ccc([N+](=O)[O-])cc1", "product": "CC(=S)O[CH]c1ccc([N+](=O)[O-])cc1 + [H]", "bond_dissociation_enthalpy_kj_per_mol": 355.6}
{"substituent": "dihydroxyboryl", "molecule": "CC(=S)OCB(O)O", "product": "CC(=S)O[CH]B(O)O + [H]", "bond_dissociation_enthalpy_kj_per_mol": 384.8}
{"substituent": "4-cyanophenyl", "molecule": "CC(=S)OCc1ccc(C#N)cc1", "product": "CC(=S)O[CH]c1ccc(C#N)cc1 + [H]", "bond_dissociation_enthalpy_kj_per_mol": 355.8}
{"substituent": "ethynyl", "molecule": "C#CCOC(C)=S", "product": "C#C[CH]OC(C)=S + [H]", "bond_dissociation_enthalpy_kj_per_mol": 367.7}
{"substituent": "dimethylphosphino", "molecule": "CC(=S)OCP(C)C", "product": "CC(=S)O[CH]P(C)C + [H]", "bond_dissociation_enthalpy_kj_per_mol": 396.2}
{"substituent": "trifluoromethyl", "molecule": "CC(=S)OCC(F)(F)F", "product": "CC(=S)O[CH]C(F)(F)F + [H]", "bond_dissociation_enthalpy_kj_per_mol": 419.0}
{"substituent": "aminomethyl", "molecule": "CC(=S)OCCN", "product": "CC(=S)O[CH]CN + [H]", "bond_dissociation_enthalpy_kj_per_mol": 411.2}
{"substituent": "allyl", "molecule": "C=CCCOC(C)=S", "product": "C=CC[CH]OC(C)=S + [H]", "bond_dissociation_enthalpy_kj_per_mol": 411.0}
{"substituent": "chloro", "molecule": "CC(=S)OCCl", "product": "CC(=S)O[CH]Cl + [H]", "bond_dissociation_enthalpy_kj_per_mol": 410.4}
{"substituent": "4-aminophenyl", "molecule": "CC(=S)OCc1ccc(N)cc1", "product": "CC(=S)O[CH]c1ccc(N)cc1 + [H]", "bond_dissociation_enthalpy_kj_per_mol": 383.7}
{"substituent": "4-fluorophenyl", "molecule": "CC(=S)OCc1ccc(F)cc1", "product": "CC(=S)O[CH]c1ccc(F)cc1 + [H]", "bond_dissociation_enthalpy_kj_per_mol": 362.0}
{"substituent": "difluoromethyl", "molecule": "CC(=S)OCC(F)F", "product": "CC(=S)O[CH]C(F)F + [H]", "bond_dissociation_enthalpy_kj_per_mol": 416.7}
{"substituent": "fluoromethyl", "molecule": "CC(=S)OCCF", "product": "CC(=S)O[CH]CF + [H]", "bond_dissociation_enthalpy_kj_per_mol": 410.0}
{"substituent": "amino", "molecule": "CC(=S)OCN", "product": "CC(=S)O[CH]N + [H]", "bond_dissociation_enthalpy_kj_per_mol": 415.0}
{"substituent": "cyanomethyl", "molecule": "CC(=S)OCCC#N", "product": "CC(=S)O[CH]CC#N + [H]", "bond_dissociation_enthalpy_kj_per_mol": 414.9}
{"substituent": "mercapto", "molecule": "CC(=S)OCS", "product": "CC(=S)O[CH]S + [H]", "bond_dissociation_enthalpy_kj_per_mol": 408.4}
{"substituent": "2-furyl", "molecule": "CC(=S)OCc1ccco1", "product": "CC(=S)O[CH]c1ccco1 + [H]", "bond_dissociation_enthalpy_kj_per_mol": 359.0}
{"substituent": "methyl", "molecule": "CCOC(C)=S", "product": "C[CH]OC(C)=S + [H]", "bond_dissociation_enthalpy_kj_per_mol": 408.7}
{"substituent": "carboxy", "molecule": "CC(=S)OCC(=O)O", "product": "CC(=S)O[CH]C(=O)O + [H]", "bond_dissociation_enthalpy_kj_per_mol": 388.9}
{"substituent": "2-hydroxyethyl", "molecule": "CC(=S)OCCCO", "product": "CC(=S)O[CH]CCO + [H]", "bond_dissociation_enthalpy_kj_per_mol": 414.0}
{"substituent": "methoxy", "molecule": "COCOC(C)=S", "product": "CO[CH]OC(C)=S + [H]", "bond_dissociation_enthalpy_kj_per_mol": 409.7}
{"substituent": "hydroxy", "molecule": "CC(=S)OCO", "product": "CC(=S)O[CH]O + [H]", "bond_dissociation_enthalpy_kj_per_mol": 411.8}
{"substituent": "carboxymethyl", "molecule": "CC(=S)OCCC(=O)O", "product": "CC(=S)O[CH]CC(=O)O + [H]", "bond_dissociation_enthalpy_kj_per_mol": 414.1}
{"substituent": "chloromethyl", "molecule": "CC(=S)OCCCl", "product": "CC(=S)O[CH]CCl + [H]", "bond_dissociation_enthalpy_kj_per_mol": 403.7}
{"substituent": "formyl", "molecule": "CC(=S)OCC=O", "product": "CC(=S)O[CH]C=O + [H]", "bond_dissociation_enthalpy_kj_per_mol": 373.7}
{"substituent": "fluoro", "molecule": "CC(=S)OCF", "product": "CC(=S)O[CH]F + [H]", "bond_dissociation_enthalpy_kj_per_mol": 420.9}
{"substituent": "tert-butyl", "molecule": "CC(=S)OCC(C)(C)C", "product": "CC(=S)O[CH]C(C)(C)C + [H]", "bond_dissociation_enthalpy_kj_per_mol": 412.8}
{"substituent": "bromo", "molecule": "CC(=S)OCBr", "product": "CC(=S)O[CH]Br + [H]", "bond_dissociation_enthalpy_kj_per_mol": 415.0}
{"substituent": "cyclobutyl", "molecule": "CC(=S)OCC1CCC1", "product": "CC(=S)O[CH]C1CCC1 + [H]", "bond_dissociation_enthalpy_kj_per_mol": 403.7}
{"substituent": "4-(trifluoromethyl)phenyl", "molecule": "CC(=S)OCc1ccc(C(F)(F)F)cc1", "product": "CC(=S)O[CH]c1ccc(C(F)(F)F)cc1 + [H]", "bond_dissociation_enthalpy_kj_per_mol": 359.1}
{"substituent": "trifluoromethoxy", "molecule": "CC(=S)OCOC(F)(F)F", "product": "CC(=S)O[CH]OC(F)(F)F + [H]", "bond_dissociation_enthalpy_kj_per_mol": 421.5}
{"substituent": "cyano", "molecule": "CC(=S)OCC#N", "product": "CC(=S)O[CH]C#N + [H]", "bond_dissociation_enthalpy_kj_per_mol": 380.5}
{"substituent": "ethyl", "molecule": "CCCOC(C)=S", "product": "CC[CH]OC(C)=S + [H]", "bond_dissociation_enthalpy_kj_per_mol": 410.5}
{"substituent": "2-oxopropyl", "molecule": "CC(=O)CCOC(C)=S", "product": "CC(=O)C[CH]OC(C)=S + [H]", "bond_dissociation_enthalpy_kj_per_mol": 411.8}
{"substituent": "H", "molecule": "COC(C)=S", "product": "[CH2]OC(C)=S + [H]", "bond_dissociation_enthalpy_kj_per_mol": 416.0}
{"substituent": "methylthio", "molecule": "CSCOC(C)=S", "product": "CS[CH]OC(C)=S + [H]", "bond_dissociation_enthalpy_kj_per_mol": 394.4}
{"substituent": "propynyl", "molecule": "CC#CCOC(C)=S", "product": "CC#C[CH]OC(C)=S + [H]", "bond_dissociation_enthalpy_kj_per_mol": 366.5}
{"substituent": "acetamido", "molecule": "CC(=O)NCOC(C)=S", "product": "CC(=O)N[CH]OC(C)=S + [H]", "bond_dissociation_enthalpy_kj_per_mol": 415.2}
{"substituent": "phenoxy", "molecule": "CC(=S)OCOc1ccccc1", "product": "CC(=S)O[CH]Oc1ccccc1 + [H]", "bond_dissociation_enthalpy_kj_per_mol": 411.5}